Conformers of C[S@](=O)C[C@@](O)(C#N)[S@](C)=O, computed (gas phase, atoms numbered as in the SMILES, hydrogens last, machine-learned potential, ±0.4 kJ/mol)

conformer: shape, ΔE (kJ/mol)
1: C1-S2-C4-C5 163°; S2-C4-C5-O6 -63°; C4-C5-O6-H17 37°; C4-C5-S9-C10 165°; hydrogen bond O6-H···O3 1.79 Å, 0.00
2: C1-S2-C4-C5 71°; S2-C4-C5-O6 0°; C4-C5-O6-H17 32°; C4-C5-S9-C10 170°; hydrogen bond O6-H···O3 1.70 Å, 6.18
3: C1-S2-C4-C5 163°; S2-C4-C5-O6 -68°; C4-C5-O6-H17 46°; C4-C5-S9-C10 71°; hydrogen bond O6-H···O3 1.84 Å, 6.94
4: C1-S2-C4-C5 90°; S2-C4-C5-O6 41°; C4-C5-O6-H17 -39°; C4-C5-S9-C10 -178°; hydrogen bond O6-H···O3 1.70 Å, 10.55